# Geometry, computed (isolated molecules, Å, at the energy minimum)

13
C6H5NO
C -0.15 -1.37 1.15
N -1.26 3.27 -0.23
C -0.68 2.41 -0.74
C 0.33 0.23 -0.66
H 0.76 0.50 1.41
H -0.95 0.57 1.02
O 1.04 -0.75 -1.25
C -0.03 0.04 0.80
C 0.03 1.34 -1.35
H 0.33 1.44 -2.38
H -0.25 -3.59 1.57
H 1.02 -1.53 -0.69
C -0.19 -2.56 1.36
SMILES: C#CC/C(O)=C\C#N